Effects of one substituent, calculated (gas phase, 298.15 K, ±2 kJ/mol):

**Bond dissociation enthalpy**

substituent: molecule; product; bond dissociation enthalpy (kJ/mol)
methylthio: CSC(Nc1cccs1)C(=O)O; CS[CH]C(=O)O + [NH]c1cccs1; 211.3
cyano: N#CC(Nc1cccs1)C(=O)O; N#C[CH]C(=O)O + [NH]c1cccs1; 213.8
dihydroxyboryl: O=C(O)C(Nc1cccs1)B(O)O; O=C(O)[CH]B(O)O + [NH]c1cccs1; 231.0
carboxy: O=C(O)C(Nc1cccs1)C(=O)O; O=C(O)[CH]C(=O)O + [NH]c1cccs1; 241.9
H: O=C(O)CNc1cccs1; [CH2]C(=O)O + [NH]c1cccs1; 250.7
carbamoyl: NC(=O)C(Nc1cccs1)C(=O)O; NC(=O)[CH]C(=O)O + [NH]c1cccs1; 251.9

2-furyl: O=P(O)(O)OC(CO)c1ccco1; [O]P(=O)(O)O + OC[CH]c1ccco1; 343.7
vinyl: C=CC(CO)OP(=O)(O)O; C=C[CH]CO + [O]P(=O)(O)O; 348.6
ethynyl: C#CC(CO)OP(=O)(O)O; C#C[CH]CO + [O]P(=O)(O)O; 352.0
isopropenyl: C=C(C)C(CO)OP(=O)(O)O; C=C(C)[CH]CO + [O]P(=O)(O)O; 358.8
4-cyanophenyl: N#Cc1ccc(C(CO)OP(=O)(O)O)cc1; N#Cc1ccc([CH]CO)cc1 + [O]P(=O)(O)O; 360.3
4-nitrophenyl: O=[N+]([O-])c1ccc(C(CO)OP(=O)(O)O)cc1; O=[N+]([O-])c1ccc([CH]CO)cc1 + [O]P(=O)(O)O; 361.8
4-(trifluoromethyl)phenyl: O=P(O)(O)OC(CO)c1ccc(C(F)(F)F)cc1; [O]P(=O)(O)O + OC[CH]c1ccc(C(F)(F)F)cc1; 362.2
4-methylphenyl: Cc1ccc(C(CO)OP(=O)(O)O)cc1; Cc1ccc([CH]CO)cc1 + [O]P(=O)(O)O; 364.2
4-methoxyphenyl: COc1ccc(C(CO)OP(=O)(O)O)cc1; COc1ccc([CH]CO)cc1 + [O]P(=O)(O)O; 367.0
formyl: O=CC(CO)OP(=O)(O)O; O=C[CH]CO + [O]P(=O)(O)O; 372.9
mercapto: O=P(O)(O)OC(S)CO; [O]P(=O)(O)O + OC[CH]S; 379.1
silyl: O=P(O)(O)OC([SiH3])CO; [O]P(=O)(O)O + OC[CH][SiH3]; 379.8
acetyl: CC(=O)C(CO)OP(=O)(O)O; CC(=O)[CH]CO + [O]P(=O)(O)O; 383.6
methoxycarbonyl: COC(=O)C(CO)OP(=O)(O)O; COC(=O)[CH]CO + [O]P(=O)(O)O; 389.3
dimethylphosphino: CP(C)C(CO)OP(=O)(O)O; CP(C)[CH]CO + [O]P(=O)(O)O; 391.0
trimethylsilyl: C[Si](C)(C)C(CO)OP(=O)(O)O; C[Si](C)(C)[CH]CO + [O]P(=O)(O)O; 392.7
nitro: O=[N+]([O-])C(CO)OP(=O)(O)O; O=[N+]([O-])[CH]CO + [O]P(=O)(O)O; 395.0
bromo: O=P(O)(O)OC(Br)CO; [O]P(=O)(O)O + OC[CH]Br; 397.4
methylsulfonyl: CS(=O)(=O)C(CO)OP(=O)(O)O; CS(=O)(=O)[CH]CO + [O]P(=O)(O)O; 399.8
fluoromethyl: O=P(O)(O)OC(CO)CF; [O]P(=O)(O)O + OC[CH]CF; 400.1
chloromethyl: O=P(O)(O)OC(CO)CCl; [O]P(=O)(O)O + OC[CH]CCl; 402.6
acetamido: CC(=O)NC(CO)OP(=O)(O)O; CC(=O)N[CH]CO + [O]P(=O)(O)O; 405.7
cyanomethyl: N#CCC(CO)OP(=O)(O)O; N#CC[CH]CO + [O]P(=O)(O)O; 406.5
phenoxy: O=P(O)(O)OC(CO)Oc1ccccc1; [O]P(=O)(O)O + OC[CH]Oc1ccccc1; 409.3
propargyl: C#CCC(CO)OP(=O)(O)O; C#CC[CH]CO + [O]P(=O)(O)O; 409.7
H: O=P(O)(O)OCCO; [O]P(=O)(O)O + [CH2]CO; 409.9
amino: NC(CO)OP(=O)(O)O; N[CH]CO + [O]P(=O)(O)O; 412.1
2-oxopropyl: CC(=O)CC(CO)OP(=O)(O)O; CC(=O)C[CH]CO + [O]P(=O)(O)O; 413.5
benzyl: O=P(O)(O)OC(CO)Cc1ccccc1; [O]P(=O)(O)O + OC[CH]Cc1ccccc1; 414.5
methoxy: COC(CO)OP(=O)(O)O; CO[CH]CO + [O]P(=O)(O)O; 415.0
methyl: CC(CO)OP(=O)(O)O; C[CH]CO + [O]P(=O)(O)O; 415.1
tert-butyl: CC(C)(C)C(CO)OP(=O)(O)O; CC(C)(C)[CH]CO + [O]P(=O)(O)O; 416.8
isopropyl: CC(C)C(CO)OP(=O)(O)O; CC(C)[CH]CO + [O]P(=O)(O)O; 417.7
carboxymethyl: O=C(O)CC(CO)OP(=O)(O)O; O=C(O)C[CH]CO + [O]P(=O)(O)O; 417.8
hydroxy: O=P(O)(O)OC(O)CO; [O]P(=O)(O)O + O[CH]CO; 418.7
ethyl: CCC(CO)OP(=O)(O)O; CC[CH]CO + [O]P(=O)(O)O; 420.3
acetoxy: CC(=O)OC(CO)OP(=O)(O)O; CC(=O)O[CH]CO + [O]P(=O)(O)O; 423.5
aminomethyl: NCC(CO)OP(=O)(O)O; NC[CH]CO + [O]P(=O)(O)O; 423.5
fluoro: O=P(O)(O)OC(F)CO; [O]P(=O)(O)O + OC[CH]F; 425.9
hydroxymethyl: O=P(O)(O)OC(CO)CO; [O]P(=O)(O)O + OC[CH]CO; 437.9

**Proton affinity**

substituent: molecule; product; proton affinity (kJ/mol)
cyano: N#CC(NC(=O)c1ccccc1)c1ccccc1; N#CC(NC(=[OH+])c1ccccc1)c1ccccc1; 884.2
fluoro: O=C(NC(F)c1ccccc1)c1ccccc1; [OH+]=C(NC(F)c1ccccc1)c1ccccc1; 893.8
bromo: O=C(NC(Br)c1ccccc1)c1ccccc1; [OH+]=C(NC(Br)c1ccccc1)c1ccccc1; 897.4
chloro: O=C(NC(Cl)c1ccccc1)c1ccccc1; [OH+]=C(NC(Cl)c1ccccc1)c1ccccc1; 898.4
hydroxy: O=C(NC(O)c1ccccc1)c1ccccc1; OC(NC(=[OH+])c1ccccc1)c1ccccc1; 900.6
mercapto: O=C(NC(S)c1ccccc1)c1ccccc1; [OH+]=C(NC(S)c1ccccc1)c1ccccc1; 911.8
methylthio: CSC(NC(=O)c1ccccc1)c1ccccc1; CSC(NC(=[OH+])c1ccccc1)c1ccccc1; 914.4
ethynyl: C#CC(NC(=O)c1ccccc1)c1ccccc1; C#CC(NC(=[OH+])c1ccccc1)c1ccccc1; 917.4
formyl: O=CC(NC(=O)c1ccccc1)c1ccccc1; O=CC(NC(=[OH+])c1ccccc1)c1ccccc1; 918.9
H: O=C(NCc1ccccc1)c1ccccc1; [OH+]=C(NCc1ccccc1)c1ccccc1; 923.8
vinyl: C=CC(NC(=O)c1ccccc1)c1ccccc1; C=CC(NC(=[OH+])c1ccccc1)c1ccccc1; 924.5
methyl: CC(NC(=O)c1ccccc1)c1ccccc1; CC(NC(=[OH+])c1ccccc1)c1ccccc1; 926.7
hydroxymethyl: O=C(NC(CO)c1ccccc1)c1ccccc1; OCC(NC(=[OH+])c1ccccc1)c1ccccc1; 928.3
methoxy: COC(NC(=O)c1ccccc1)c1ccccc1; COC(NC(=[OH+])c1ccccc1)c1ccccc1; 936.2
ethyl: CCC(NC(=O)c1ccccc1)c1ccccc1; CCC(NC(=[OH+])c1ccccc1)c1ccccc1; 937.7
aminomethyl: NCC(NC(=O)c1ccccc1)c1ccccc1; NCC(NC(=[OH+])c1ccccc1)c1ccccc1; 947.2
amino: NC(NC(=O)c1ccccc1)c1ccccc1; NC(NC(=[OH+])c1ccccc1)c1ccccc1; 954.2